## Bond dissociation enthalpy by substituent (computed, isolated molecules, 298.15 K, machine-learned potential, ±0.4 kcal/mol)

substituent	molecule	product	bond dissociation enthalpy (kcal/mol)
vinyl	C=CCC(C)CN	[CH2]C=C + C[CH]CN	74.1
phenyl	CC(CN)Cc1ccccc1	C[CH]CN + [CH2]c1ccccc1	77.0
mercapto	CC(CN)CS	C[CH]CN + [CH2]S	83.4
acetyl	CC(=O)CC(C)CN	[CH2]C(C)=O + C[CH]CN	84.7
methyl	CCC(C)CN	[CH2]C + C[CH]CN	87.1
isopropyl	CC(C)CC(C)CN	[CH2]C(C)C + C[CH]CN	87.6
chloromethyl	CC(CN)CCCl	C[CH]CN + [CH2]CCl	88.5
H	CC(C)CN	[CH3] + C[CH]CN	88.7
acetoxy	CC(=O)OCC(C)CN	[CH2]OC(C)=O + C[CH]CN	90.2
fluoro	CC(CN)CF	C[CH]CN + [CH2]F	91.2
trifluoromethyl	CC(CN)CC(F)(F)F	C[CH]CN + [CH2]C(F)(F)F	92.1
methylsulfonyl	CC(CN)CS(C)(=O)=O	C[CH]CN + [CH2]S(C)(=O)=O	93.4